Enthalpies of homolysis of COC(=O)c1cc2ccc(OC)cc2o1 (calculated, isolated molecules, 298.15 K, ±0.03 eV):

bond,radicals formed,enthalpy of homolysis (eV)
C-O,COC(=O)c1cc2ccc([O])cc2o1 + [CH3] (methyl radical),2.719
C-O,[CH3] (methyl radical) + COc1ccc2cc(C([O])=O)oc2c1,3.837
C-H,[CH2]Oc1ccc2cc(C(=O)OC)oc2c1 + [H] (hydrogen atom),4.247
C-H,[CH2]OC(=O)c1cc2ccc(OC)cc2o1 + [H] (hydrogen atom),4.302
C-O,C[O] (methoxy radical) + COc1ccc2cc([C]=O)oc2c1,4.311
C-O,COC(=O)c1cc2cc[c]cc2o1 + C[O] (methoxy radical),4.435
C-C,CO[C]=O + COc1ccc2c[c]oc2c1,4.930
C-H,COC(=O)c1cc2[c]cc(OC)cc2o1 + [H] (hydrogen atom),4.932
C-H,COC(=O)c1cc2c[c]c(OC)cc2o1 + [H] (hydrogen atom),4.938
C-H,COC(=O)c1cc2ccc(OC)[c]c2o1 + [H] (hydrogen atom),5.011
C-H,COC(=O)c1[c]c2ccc(OC)cc2o1 + [H] (hydrogen atom),5.237